Acidities (calculated, isolated molecules, 298.15 K, ±0.6 kcal/mol):

**CC(=O)Nc1ccc(F)nn1**

{"ion_formed": "CC(=O)[N-]c1ccc(F)nn1", "atom": "N", "deprotonation_enthalpy_kcal_per_mol": 342.1}
{"ion_formed": "[CH2-]C(=O)Nc1ccc(F)nn1", "atom": "C", "deprotonation_enthalpy_kcal_per_mol": 357.4}

**Cc1cc2cccc(C(C)(C)C)c2[nH]1**

{"ion_formed": "Cc1cc2cccc(C(C)(C)C)c2[n-]1", "atom": "N", "deprotonation_enthalpy_kcal_per_mol": 346.6}

**CCNS(=O)(=O)c1cccc(S)c1**

{"ion_formed": "CCNS(=O)(=O)c1cccc([S-])c1", "atom": "S", "deprotonation_enthalpy_kcal_per_mol": 328.5}
{"ion_formed": "CC[N-]S(=O)(=O)c1cccc(S)c1", "atom": "N", "deprotonation_enthalpy_kcal_per_mol": 340.9}